## Conformers, calculated (gas phase, atoms numbered as in the SMILES, hydrogens last, machine-learned potential, ±0.1 kcal/mol)

### c1cc(OCc2cnccn2)c2nccnc2c1

conformer,shape,relative energy (kcal/mol)
1,C2-C3-O4-C5 5°; C3-O4-C5-C6 71°; O4-C5-C6-C7 32°,0.00
2,C2-C3-O4-C5 -123°; C3-O4-C5-C6 -135°; O4-C5-C6-C7 18°,1.14
3,C2-C3-O4-C5 125°; C3-O4-C5-C6 129°; O4-C5-C6-C7 -13°,1.15
4,C2-C3-O4-C5 118°; C3-O4-C5-C6 141°; O4-C5-C6-C7 -29°,1.17
5,C2-C3-O4-C5 118°; C3-O4-C5-C6 -63°; O4-C5-C6-C7 -58°,1.65

### c1cc(OCc2ncc3ccncc3n2)ncn1

conformer,shape,relative energy (kcal/mol)
1,C2-C3-O4-C5 174°; C3-O4-C5-C6 -72°; O4-C5-C6-N7 178°,0.00
2,C2-C3-O4-C5 -176°; C3-O4-C5-C6 66°; O4-C5-C6-N7 18°,0.68
3,C2-C3-O4-C5 179°; C3-O4-C5-C6 -174°; O4-C5-C6-N7 69°,1.78

### c1cc(OCc2nnc[nH]2)c2cc[nH]c2c1

conformer,shape,relative energy (kcal/mol)
1,C2-C3-O4-C5 3°; C3-O4-C5-C6 176°; O4-C5-C6-N7 158°,0.00
2,C2-C3-O4-C5 -2°; C3-O4-C5-C6 -177°; O4-C5-C6-N7 -169°,0.06
3,C2-C3-O4-C5 154°; C3-O4-C5-C6 98°; O4-C5-C6-N7 -165°,1.75
4,C2-C3-O4-C5 -117°; C3-O4-C5-C6 76°; O4-C5-C6-N7 124°,1.94
5,C2-C3-O4-C5 109°; C3-O4-C5-C6 171°; O4-C5-C6-N7 171°,2.16

### c1cc(OCn2ncnn2)c2ccncc2c1

conformer,shape,relative energy (kcal/mol)
1,C2-C3-O4-C5 -3°; C3-O4-C5-N6 77°; O4-C5-N6-N7 68°,0.00
2,C2-C3-O4-C5 -5°; C3-O4-C5-N6 79°; O4-C5-N6-N7 68°,0.00
3,C2-C3-O4-C5 10°; C3-O4-C5-N6 -86°; O4-C5-N6-N7 97°,0.53
4,C2-C3-O4-C5 79°; C3-O4-C5-N6 70°; O4-C5-N6-N7 -91°,0.81
5,C2-C3-O4-C5 75°; C3-O4-C5-N6 69°; O4-C5-N6-N7 76°,0.88